Bond strengths of COC=CO[N+](=O)[O-] (computed, gas phase, 298.15 K, some bonds left out, ±0.5 kcal/mol):

bond,radicals formed,bond dissociation enthalpy (kcal/mol)
N-O,COC=C[O] + O=[N+][O-],9.2
C-O,[CH3] + [O]C=CO[N+](=O)[O-],59.9
C-O,[CH]=COC + [O][N+](=O)[O-],91.3
C-H,[CH2]OC=CO[N+](=O)[O-] + [H],99.2
C-O,C[O] + [CH]=CO[N+](=O)[O-],101.7
C-H,CO[C]=CO[N+](=O)[O-] + [H],111.3